Relaxed molecules: calculated positions (pm); atoms in the order of the SMILES, hydrogens last

14
C3H8BrNO
N 131.1 -1.6 -60.2
C 22.4 29.6 32.2
C -89.5 93.0 -49.9
O -129.9 8.4 -155.2
C -27.8 -97.5 96.9
Br 108.3 -177.1 211.7
H 179.2 83.0 -87.8
H 199.5 -61.2 -15.2
H 51.5 99.8 111.3
H -54.3 189.4 -88.3
H -176.8 111.8 12.4
H -47.9 -26.5 -192.3
H -52.8 -172.8 23.0
H -112.8 -78.2 161.4

Bonds of each atom but hydrogen, with their lengths:
N1: C2 146.0, H7 101.2, H8 101.3
C2: N1 146.0, C3 152.6, C5 151.2, H9 109.7
C3: C2 152.6, O4 141.0, H10 109.6, H11 108.9
O4: C3 141.0, H12 96.5
C5: C2 151.2, Br6 195.0, H13 108.4, H14 108.4
Br6: C5 195.0

SMILES: N[C@@H](CO)CBr

---

32
C14H14F4
C -109.6 283.4 -171.7
C -6.2 306.6 -91.3
C 106.0 210.2 -72.5
F 224.9 272.6 -112.2
C 125.2 166.5 71.5
C 7.3 86.6 126.9
C 25.3 48.0 271.5
C 132.4 72.1 347.0
C -20.5 -37.5 44.3
C -141.5 -52.9 -23.0
C -166.8 -166.3 -99.3
C -70.1 -265.6 -108.8
C -95.5 -385.6 -195.0
F -224.7 -420.6 -195.0
F -25.3 -492.0 -155.1
F -61.9 -362.5 -322.9
C 51.1 -252.0 -42.0
C 75.2 -138.7 34.5
H -115.7 191.9 -229.2
H -190.1 354.6 -182.3
H 0.4 398.8 -34.4
H 92.4 123.9 -137.9
H 216.7 107.2 76.5
H 140.6 255.8 132.5
H -82.3 149.1 120.8
H -58.4 -5.8 314.7
H 135.3 39.5 449.9
H 219.0 124.9 309.6
H -216.6 24.6 -15.7
H -261.2 -177.7 -150.5
H 125.6 -330.0 -48.9
H 168.7 -129.2 87.9

Bonds of each atom but hydrogen, with their lengths:
C1: C2 133.0, H19 108.2, H20 108.0
C2: C1 133.0, C3 149.1, H21 108.5
C3: C2 149.1, F4 140.0, C5 151.7, H22 109.1
F4: C3 140.0
C5: C3 151.7, C6 152.8, H23 109.2, H24 109.2
C6: C5 152.8, C7 150.7, C9 151.6, H25 109.4
C7: C6 150.7, C8 133.2, H26 108.5
C8: C7 133.2, H27 108.0, H28 108.1
C9: C6 151.6, C10 139.3, C18 139.6
C10: C9 139.3, C11 139.0, H29 108.2
C11: C10 139.0, C12 138.9, H30 108.0
C12: C11 138.9, C13 149.9, C17 139.1
C13: C12 149.9, F14 133.9, F15 133.6, F16 134.2
F14: C13 133.9
F15: C13 133.6
F16: C13 134.2
C17: C12 139.1, C18 138.8, H31 108.1
C18: C9 139.6, C17 138.8, H32 108.1

Double bonds: C1=C2, C7=C8
Aromatic bonds: C9:C10, C9:C18, C10:C11, C11:C12, C12:C17, C17:C18

SMILES: C=C[C@@H](F)C[C@H](C=C)c1ccc(C(F)(F)F)cc1

---

23
C7H12N2O2
C 94.1 -222.6 215.7
C -18.2 -200.2 147.8
C -24.6 -186.7 -1.7
C -77.8 -51.1 -39.6
N -13.1 56.8 -55.5
C 130.8 54.3 -37.3
C 194.7 190.7 -57.5
N 108.8 290.2 -87.8
O 315.0 204.9 -46.3
O -211.8 -54.1 -52.2
C -274.0 71.0 -80.5
H 93.7 -231.3 323.3
H 189.1 -233.2 165.1
H -112.2 -189.5 200.7
H -91.8 -261.7 -43.4
H 74.5 -201.0 -44.5
H 180.1 -12.9 -107.9
H 158.7 21.7 63.1
H 144.7 382.5 -103.0
H 11.0 268.8 -95.6
H -380.4 50.3 -84.7
H -252.0 143.1 -2.1
H -239.0 110.2 -175.8

Bonds of each atom but hydrogen, with their lengths:
C1: C2 133.1, H12 108.0, H13 108.2
C2: C1 133.1, C3 150.2, H14 108.4
C3: C2 150.2, C4 150.5, H15 109.0, H16 108.9
C4: C3 150.5, N5 126.8, O10 134.6
N5: C4 126.8, C6 145.1
C6: N5 145.1, C7 152.0, H17 109.2, H18 109.2
C7: C6 152.0, N8 134.9, O9 121.7
N8: C7 134.9, H19 100.2, H20 100.4
O9: C7 121.7
O10: C4 134.6, C11 142.5
C11: O10 142.5, H21 108.5, H22 108.8, H23 108.8

Double bonds: C1=C2, C4=N5, C7=O9

SMILES: C=CC/C(=N\CC(N)=O)OC

---

24
C11H9NO3
C -355.4 -250.4 25.1
C -229.0 -170.0 14.4
C -119.0 -218.6 -56.5
C -3.2 -143.6 -68.9
C 5.7 -17.2 -10.1
C 127.5 61.1 -23.4
C 247.5 38.8 -85.4
C 327.6 154.0 -63.1
C 249.4 236.6 10.7
N 275.6 366.6 63.3
O 187.4 421.2 127.8
O 386.3 413.0 38.8
O 128.5 183.7 36.3
C -103.6 32.0 61.4
C -219.1 -44.0 73.1
H -408.7 -227.4 117.2
H -334.4 -357.1 23.3
H -422.3 -228.3 -58.2
H -124.2 -316.5 -102.4
H 80.7 -183.5 -124.3
H 275.3 -49.2 -140.6
H 427.8 174.5 -95.9
H -97.7 129.3 107.9
H -302.8 -4.8 129.4

Bonds of each atom but hydrogen, with their lengths:
C1: C2 150.2, H16 108.9, H17 108.8, H18 109.1
C2: C1 150.2, C3 139.6, C15 139.4
C3: C2 139.6, C4 138.5, H19 108.3
C4: C3 138.5, C5 139.7, H20 108.2
C5: C4 139.7, C6 145.4, C14 139.6
C6: C5 145.4, C7 136.9, O13 136.4
C7: C6 136.9, C8 142.1, H21 107.5
C8: C7 142.1, C9 135.6, H22 107.4
C9: C8 135.6, N10 142.7, O13 134.4
N10: C9 142.7, O11 122.2, O12 122.5
O11: N10 122.2
O12: N10 122.5
O13: C6 136.4, C9 134.4
C14: C5 139.6, C15 138.8, H23 108.0
C15: C2 139.4, C14 138.8, H24 108.2

Double bond: N10=O11
Aromatic bonds: C2:C3, C2:C15, C3:C4, C4:C5, C5:C14, C6:C7, C6:O13, C7:C8, C8:C9, C9:O13, C14:C15

SMILES: Cc1ccc(-c2ccc([N+](=O)[O-])o2)cc1

---

26
C12H13F
C 277.2 -8.6 303.2
C 226.2 -90.5 193.7
C 182.9 -158.7 104.1
C 130.2 -237.6 -6.9
C 106.6 -152.0 -131.1
F 69.3 -239.4 -232.9
C 0.1 -48.1 -112.3
C 34.4 82.5 -78.7
C -64.4 177.5 -55.4
C -199.4 144.6 -66.1
C -305.9 248.1 -43.7
C -232.8 13.7 -100.5
C -134.5 -82.0 -123.1
H 212.4 -16.4 390.4
H 281.9 96.1 273.8
H 377.2 -40.5 332.2
H 200.0 -317.1 -33.3
H 35.6 -284.1 21.2
H 200.1 -104.9 -161.8
H 138.7 109.7 -69.7
H -36.1 278.5 -28.8
H -400.9 201.7 -18.2
H -278.2 315.8 37.0
H -321.2 308.4 -133.3
H -337.1 -13.9 -109.6
H -162.1 -182.9 -150.4

Bonds of each atom but hydrogen, with their lengths:
C1: C2 145.9, H14 108.9, H15 108.9, H16 108.9
C2: C1 145.9, C3 120.6
C3: C2 120.6, C4 146.0
C4: C3 146.0, C5 152.7, H17 109.0, H18 109.1
C5: C4 152.7, F6 139.3, C7 150.0, H19 109.1
F6: C5 139.3
C7: C5 150.0, C8 139.1, C13 139.2
C8: C7 139.1, C9 139.0, H20 108.2
C9: C8 139.0, C10 139.4, H21 108.2
C10: C9 139.4, C11 150.2, C12 139.4
C11: C10 150.2, H22 108.8, H23 108.9, H24 109.1
C12: C10 139.4, C13 139.0, H25 108.3
C13: C7 139.2, C12 139.0, H26 108.1

Triple bond: C2#C3
Aromatic bonds: C7:C8, C7:C13, C8:C9, C9:C10, C10:C12, C12:C13

SMILES: CC#CC[C@@H](F)c1ccc(C)cc1

---

23
C7H12O3Si
C -42.0 145.5 -303.6
C -97.0 12.6 -260.2
O -215.2 -12.5 -257.7
C 5.8 -90.4 -214.5
C 38.8 -63.5 -68.7
O 140.7 -2.4 -40.2
C -63.3 -107.1 27.5
C -55.6 -106.9 162.0
C 55.9 -71.0 253.5
O 187.6 -93.1 207.4
Si 35.6 110.9 308.4
H 27.7 183.1 -228.6
H 14.5 132.5 -395.9
H -123.0 216.0 -319.6
H 97.8 -81.2 -271.7
H -38.1 -189.2 -225.8
H -156.7 -138.3 -17.5
H -146.7 -134.5 214.2
H 45.0 -131.8 343.6
H 195.6 -48.9 121.5
H 56.5 197.2 190.8
H -100.0 133.4 362.9
H 136.2 139.5 412.1

Bonds of each atom but hydrogen, with their lengths:
C1: C2 150.2, H12 109.1, H13 109.0, H14 108.6
C2: C1 150.2, O3 120.9, C4 152.5
O3: C2 120.9
C4: C2 152.5, C5 151.9, H15 108.7, H16 108.7
C5: C4 151.9, O6 122.2, C7 146.9
O6: C5 122.2
C7: C5 146.9, C8 134.7, H17 108.3
C8: C7 134.7, C9 148.6, H18 108.6
C9: C8 148.6, O10 141.3, Si11 191.1, H19 109.2
O10: C9 141.3, H20 96.9
Si11: C9 191.1, H21 147.4, H22 147.9, H23 147.3

Double bonds: C2=O3, C5=O6, C7=C8

SMILES: CC(=O)CC(=O)/C=C\[C@@H](O)[SiH3]